**Enthalpies of isomers (computed, gas phase, 298.15 K)**

C8H9NO2 (±0.2 kcal/mol)

| isomer | ΔH relative to the lowest isomer listed (kcal/mol) |
| --- | --- |
| C#CCC(=O)/N=C/CC(C)=O | 0.0 |
| C#CCC(=O)/N=C\CC(C)=O | 0.1 |

C10H11FN2O2 (±0.7 kcal/mol)

| isomer | ΔH relative to the lowest isomer listed (kcal/mol) |
| --- | --- |
| CC(=O)NCNC(=O)c1cccc(F)c1 | 0.0 |
| CC(=O)NCC(=O)Nc1cccc(F)c1 | 0.6 |
| NC(=O)CN(C=O)Cc1ccc(F)cc1 | 8.0 |

C13H29N3 (±0.7 kcal/mol)

| isomer | ΔH relative to the lowest isomer listed (kcal/mol) |
| --- | --- |
| C[C@@H]1CCCCN(CN)[C@H]1NCC(C)(C)C | 0.0 |
| CC(C)C[C@@H](CN)[C@H]1CCC[C@@H]1N(C)CN | 3.9 |

C6H6ClNO (±0.19 kcal/mol)

| isomer | ΔH relative to the lowest isomer listed (kcal/mol) |
| --- | --- |
| N#C[C@@H]1CC[C@@H](Cl)C1=O | 0.0 |
| N#C[C@@H]1CC[C@H](Cl)C1=O | 0.2 |

C5H7ClOS (±0.18 kcal/mol)

| isomer | ΔH relative to the lowest isomer listed (kcal/mol) |
| --- | --- |
| C=C(Cl)/C=C/[S@@](C)=O | 0.0 |
| C=C(Cl)/C=C\[S@@](C)=O | 6.0 |

C8H11NO (±0.2 kcal/mol)

| isomer | ΔH relative to the lowest isomer listed (kcal/mol) |
| --- | --- |
| C=C(/C=C/COC)CC#N | 0.0 |
| C=C(/C=C\COC)CC#N | 3.6 |